**Isomers (computed, gas phase, 298.15 K)**

C9H12FN4OP (±1.1 kJ/mol)

| isomer | ΔH relative to the lowest isomer listed (kJ/mol) |
| --- | --- |
| CP(C)N[C@H](C#N)c1cc(/C=N/O)c(F)[nH]1 | 0.0 |
| CP(C)N[C@H](C#N)c1cc(/C=N\O)c(F)[nH]1 | 0.2 |

C15H15N3O3 (±1.3 kJ/mol)

| isomer | ΔH relative to the lowest isomer listed (kJ/mol) |
| --- | --- |
| CC(C)(C)CC(=O)c1ccc(/C=N/OC#N)c2ocnc12 | 0.0 |
| CC(C)(C)CC(=O)c1ccc(/C=N\OC#N)c2ocnc12 | 9.5 |

C5H9BrN4OSSi (±1 kJ/mol)

| isomer | ΔH relative to the lowest isomer listed (kJ/mol) |
| --- | --- |
| C[Si](C)(C)O/N=C(\Br)c1nnns1 | 0.0 |
| C[Si](C)(C)O/N=C(/Br)c1nnns1 | 4.0 |

C16H23N3O2 (±4 kJ/mol)

| isomer | ΔH relative to the lowest isomer listed (kJ/mol) |
| --- | --- |
| CN[C@H]1C[C@](C)(OC(=O)C2CCCC2)Cc2cncnc21 | 0.0 |
| O=C(N[C@H]1C[C@@H]2CCCC[C@H]2N1)[C@H]1CCc2oncc2C1 | 85.7 |
| CC(=O)[C@]1(N(C)C)N[C@H]2[C@H](CCCc3ccccn3)[C@H]2O1 | 219.2 |

C18H24N2O3 (±4 kJ/mol)

| isomer | ΔH relative to the lowest isomer listed (kJ/mol) |
| --- | --- |
| CCOc1cc(OC)cc2cc(NC(C)=O)c(NC)c(CC)c12 | 0.0 |
| CCO/C(=C\[C@]12CCCC[C@H]1CCO2)c1cc(C(N)=O)ccn1 | 28.2 |
| O=C(N[C@H]1CO[C@H]2CC[C@@H]([C@@H](O)C3CCC3)[C@H]12)c1cccnc1 | 102.1 |
| C=C(C)[C@H]1CCc2cc(OC[C@]34CCNC[C@H]3OCO4)ncc21 | 110.8 |
| CC(C)(C)N1C[C@H](/C=N/O)C[C@H]1C(=O)O/C=C\c1ccccc1 | 187.7 |
| O=C(C[C@@H]1CC[C@H](C#Cc2cnc(CO)o2)CC1)[C@H]1CCNC1 | 201.5 |
| c1ccc(/N=N/[C@H]2C[C@H]3CCOC[C@@H]3[C@@H]3COCC[C@@H]3O2)cc1 | 214.2 |
| O=[N+]([O-])[C@H]1C[C@H](CCO)[C@@]2(/C=C/c3ccccc3)CCC[C@H]2N1 | 281.4 |

C13H12N2O (±1.1 kJ/mol)

| isomer | ΔH relative to the lowest isomer listed (kJ/mol) |
| --- | --- |
| c1ccc(O[N@]2C[C@H]2c2ccncc2)cc1 | 0.0 |
| c1ccc(O[N@]2C[C@@H]2c2ccncc2)cc1 | 9.4 |

C9H14O2 (±0.9 kJ/mol)

| isomer | ΔH relative to the lowest isomer listed (kJ/mol) |
| --- | --- |
| C=C[C@H]1C[C@@H](C(C)C)OC1=O | 0.0 |
| C=C[C@H]1C[C@H](C(C)C)OC1=O | 3.6 |

C14H23NO2S (±3 kJ/mol)

| isomer | ΔH relative to the lowest isomer listed (kJ/mol) |
| --- | --- |
| COC(=O)[C@H]1CC[C@H]2[C@H]3NCCC[C@H]3CC[C@@H]2S1 | 0.0 |
| O=C(O[C@H]1CCCSC1)[C@H]1CNC[C@H]2CCC[C@H]21 | 18.2 |
| COC(=O)[C@]1(C)CS[C@H]2C[C@H]3CNCC[C@@H]3[C@H]2C1 | 29.1 |
| CC(C)c1cccc(S(=O)(=O)NCC(C)(C)C)c1 | 44.6 |
| C1C[C@H]2C[C@H](N[C@H]3CC[C@@H]4OCC[C@H]34)SC[C@@H]2O1 | 119.3 |
| C=C[C@H]1NCC[C@H](C(C)=O)C[C@H]2CSC[C@@H](O)[C@H]21 | 154.3 |
| O/N=C\[C@H]1C[C@H]2CCCC[C@@]23CCC[C@H](O)[C@H]3S1 | 173.7 |
| C[C@H](CC(=O)[C@]12CC[C@H]1CS2)O[C@@H]1CCCNC1 | 228.8 |